**Geometry and vibrations (computed, gas phase, Å, at the energy minimum)**

**Oc1cc(Cl)cc([C@@H](O)c2nn[nH]n2)n1, C7H6ClN5O2**

21
C7H6ClN5O2
C 1.67 1.86 0.57
C 1.49 0.69 -0.17
H -0.64 -2.04 1.19
O -0.21 -2.51 0.47
H -1.05 0.43 3.46
O -0.52 1.21 3.33
H 1.99 0.52 -1.10
N -0.05 -0.08 1.50
C 0.29 -1.53 -0.39
C 1.00 2.06 1.76
Cl 2.75 3.07 -0.02
H 1.21 -1.91 -0.85
C 0.61 -0.25 0.35
C 0.15 1.05 2.17
N -1.98 -1.20 -1.39
N -1.33 -0.64 -3.45
N -0.24 -0.89 -2.75
H -3.29 -0.74 -2.90
H 1.13 2.96 2.34
C -0.66 -1.22 -1.51
N -2.33 -0.84 -2.61

Frequencies (harmonic, cm-1): 13, 30, 52, 155, 168, 194, 218, 232, 244, 313, 337, 401, 428, 472, 492, 500, 571, 594, 604, 653, 705, 736, 748, 782, 836, 870, 884, 887, 1010, 1027, 1045, 1062, 1118, 1130, 1141, 1178, 1186, 1247, 1259, 1273, 1283, 1311, 1365, 1395, 1443, 1479, 1486, 1504, 1539, 1622, 1655, 3084, 3220, 3237, 3660, 3740, 3797
Zero-point energy: 90.9 kcal/mol
Entropy at 298.15 K (vibrations below 60 cm^-1 counted as 60): 468.2 J/(mol K)
Rotational constants (GHz): 0.776, 0.355, 0.282

**Oc1cc(Cl)oc1/N=C/[C@@H]1C[C@@H](C(F)F)CCc2cncnc21, C15H14ClF2N3O2**

37
C15H14ClF2N3O2
H 2.51 0.20 1.22
N -0.22 -1.43 -1.04
C 1.67 -0.33 0.76
C -1.75 -3.26 -1.57
H 2.51 4.48 -1.87
H -0.18 0.30 -2.18
H -1.35 1.06 0.66
F 1.37 -2.53 2.51
C -1.20 -2.03 -1.77
N 0.99 4.60 -0.48
C 1.35 0.36 -0.57
H -0.29 -1.00 1.35
C 1.03 -1.28 2.95
C 1.17 1.86 -0.48
O -1.44 -4.15 -0.61
C 1.85 3.91 -1.23
H 2.23 0.25 -1.20
H -0.70 0.68 3.12
H -0.73 -3.77 -0.07
H 2.00 -1.34 0.53
F 0.05 -1.45 3.87
H -0.52 4.41 0.91
H -3.36 -4.32 -2.73
C -2.73 -3.47 -2.58
H -1.36 2.44 1.74
C 0.54 -0.44 1.79
O -1.80 -1.44 -2.87
N 1.98 2.58 -1.27
H 0.83 1.48 2.75
C 0.22 2.47 0.34
C 0.01 0.89 2.32
Cl -3.61 -1.87 -4.67
C -2.70 -2.33 -3.32
C 0.22 -0.26 -1.34
H 1.91 -0.87 3.45
C -0.70 1.72 1.25
C 0.19 3.86 0.29

Frequencies (harmonic, cm-1): 19, 25, 39, 41, 64, 92, 100, 128, 150, 170, 184, 198, 222, 244, 266, 277, 296, 322, 348, 373, 378, 402, 410, 443, 458, 468, 491, 537, 570, 592, 596, 614, 622, 636, 667, 682, 732, 748, 804, 814, 829, 852, 869, 892, 929, 942, 950, 961, 978, 1008, 1031, 1072, 1092, 1098, 1109, 1114, 1122, 1145, 1151, 1171, 1182, 1198, 1206, 1226, 1259, 1263, 1276, 1286, 1301, 1322, 1324, 1331, 1341, 1363, 1385, 1388, 1401, 1407, 1414, 1436, 1447, 1481, 1484, 1496, 1503, 1515, 1554, 1606, 1622, 1657, 1682, 3022, 3023, 3031, 3031, 3068, 3078, 3081, 3084, 3101, 3105, 3157, 3192, 3287, 3779
Zero-point energy: 175.7 kcal/mol
Entropy at 298.15 K (vibrations below 60 cm^-1 counted as 60): 610.3 J/(mol K)
Rotational constants (GHz): 0.271, 0.154, 0.109

**Oc1cc(F)c(C(F)(F)F)nn1, C5H2F4N2O**

14
C5H2F4N2O
H -0.62 1.15 -2.29
C -0.24 -0.35 0.73
C 1.22 0.57 -1.27
C -0.17 0.70 -1.42
F -0.23 -1.39 2.84
F -1.86 -1.85 1.50
N 1.08 -0.43 0.78
H 2.91 0.84 -1.99
C -1.02 -0.89 1.90
F -1.76 0.08 2.45
F -2.22 0.29 -0.38
C -0.90 0.22 -0.37
N 1.82 0.03 -0.23
O 2.00 1.02 -2.26

Frequencies (harmonic, cm-1): 44, 89, 158, 212, 223, 288, 334, 373, 447, 470, 509, 531, 546, 581, 614, 633, 705, 771, 779, 784, 891, 1005, 1094, 1169, 1189, 1190, 1218, 1261, 1339, 1353, 1488, 1502, 1624, 1662, 3239, 3765
Zero-point energy: 48.7 kcal/mol
Entropy at 298.15 K (vibrations below 60 cm^-1 counted as 60): 404.7 J/(mol K)
Rotational constants (GHz): 1.902, 0.661, 0.536

**Oc1cc(F)co1, C4H3FO2**

10
C4H3FO2
H 0.97 -0.21 1.89
H -1.10 -1.26 -1.79
O 0.44 2.19 0.36
C 0.47 -0.19 0.94
O -0.45 0.56 -0.96
C -0.61 -0.81 -0.95
C -0.06 -1.28 0.19
H 0.14 2.67 -0.41
F -0.01 -2.55 0.57
C 0.19 0.89 0.17

Frequencies (harmonic, cm-1): 197, 218, 335, 385, 489, 593, 597, 670, 690, 744, 756, 961, 1011, 1123, 1157, 1220, 1260, 1374, 1475, 1652, 1709, 3300, 3322, 3834
Zero-point energy: 41.6 kcal/mol
Entropy at 298.15 K (vibrations below 60 cm^-1 counted as 60): 319.4 J/(mol K)
Rotational constants (GHz): 7.710, 2.018, 1.600